Computed bonds broken and formed (isolated molecules, 298.15 K, bond dissociation enthalpies in kJ/mol, from a machine-learned potential, ±2 kJ/mol)

C#CC1CCCNC1 + ClCl (chlorine) -> Cl (hydrogen chloride) + C#CC1(Cl)CCCNC1; broken H-C in C#CC1CCCNC1 369.8, Cl-Cl in ClCl (chlorine) 242.0; formed H-Cl in Cl (hydrogen chloride) 431.1, C-Cl in C#CC1(Cl)CCCNC1 305.7; ΔH 611.8 - 736.8 = -125.0 kJ/mol

C#CC1CCCSC1 + ClCl (chlorine) -> Cl (hydrogen chloride) + C#CC1(Cl)CCCSC1; broken H-C in C#CC1CCCSC1 365.1, Cl-Cl in ClCl (chlorine) 242.0; formed H-Cl in Cl (hydrogen chloride) 431.1, C-Cl in C#CC1(Cl)CCCSC1 295.9; ΔH 607.1 - 727.0 = -119.9 kJ/mol

C#CC1CCOC1CO + ClCl (chlorine) -> Cl (hydrogen chloride) + C#CC1(Cl)CCOC1CO; broken H-C in C#CC1CCOC1CO 365.1, Cl-Cl in ClCl (chlorine) 242.0; formed H-Cl in Cl (hydrogen chloride) 431.1, C-Cl in C#CC1(Cl)CCOC1CO 285.1; ΔH 607.1 - 716.2 = -109.1 kJ/mol